Relaxed molecules: calculated positions (Å); atoms in the order of the SMILES, hydrogens last

**C(=CCc1cccs1)=Cc1ccccc1**

27
C(=CCc1cccs1)=Cc1ccccc1
C 1.458 1.078 0.259
C 1.265 1.357 -1.003
C 0.093 2.164 -1.509
C -0.766 1.379 -2.456
C -1.050 1.653 -3.764
C -1.897 0.682 -4.369
C -2.239 -0.316 -3.504
S -1.534 -0.080 -1.960
C 1.616 0.780 1.529
C 1.046 -0.406 2.187
C 0.262 -1.331 1.491
C -0.266 -2.435 2.142
C -0.020 -2.637 3.498
C 0.760 -1.725 4.197
C 1.287 -0.616 3.545
H 1.958 0.979 -1.747
H 0.455 3.044 -2.043
H -0.492 2.514 -0.658
H -0.665 2.524 -4.274
H -2.233 0.723 -5.393
H -2.861 -1.174 -3.689
H 2.207 1.445 2.149
H 0.070 -1.179 0.436
H -0.872 -3.142 1.592
H -0.433 -3.500 4.003
H 0.957 -1.873 5.250
H 1.894 0.095 4.092

**CC(=O)N[C@@H](O)CC(=O)CN(C)C**

C5 [C@@H]: H18, O6, C7 clockwise seen from N4

29
CC(=O)N[C@@H](O)CC(=O)CN(C)C
C -0.657 3.355 3.184
C 0.087 2.066 2.967
O 0.432 1.346 3.897
N 0.357 1.732 1.680
C 0.955 0.441 1.415
O 0.159 -0.618 1.899
C 1.125 0.239 -0.082
C -0.227 0.265 -0.762
O -0.833 1.310 -0.902
C -0.823 -1.059 -1.186
N 0.102 -1.827 -1.997
C 0.261 -1.212 -3.305
C -0.358 -3.198 -2.134
H -0.114 3.950 3.913
H -0.783 3.926 2.267
H -1.635 3.124 3.603
H -0.148 2.179 0.929
H 1.927 0.422 1.909
H 0.108 -0.476 2.853
H 1.616 -0.714 -0.257
H 1.734 1.047 -0.484
H -1.017 -1.606 -0.260
H -1.779 -0.861 -1.691
H -0.688 -1.172 -3.861
H 0.982 -1.781 -3.889
H 0.634 -0.194 -3.199
H -1.342 -3.262 -2.621
H -0.427 -3.660 -1.150
H 0.356 -3.761 -2.732

**C=C(CO/C=C\C(C)=O)C(=O)OC**

C5=C6 Z: O4 and C7 on the same side

25
C=C(CO/C=C\C(C)=O)C(=O)OC
C 1.176 -0.607 -0.675
C -0.086 -0.423 -1.062
C -1.189 0.045 -0.152
O -0.723 0.316 1.162
C -0.119 1.514 1.309
C 0.504 1.918 2.426
C 0.689 1.180 3.689
C 0.096 -0.195 3.853
O 1.322 1.702 4.590
C -0.540 -0.673 -2.454
O -1.686 -0.509 -2.802
O 0.431 -1.093 -3.270
C 0.006 -1.328 -4.619
H 1.920 -0.948 -1.379
H 1.476 -0.422 0.346
H -1.674 0.929 -0.573
H -1.948 -0.727 -0.055
H -0.171 2.166 0.443
H 0.933 2.908 2.412
H 0.322 -0.552 4.853
H -0.981 -0.163 3.694
H 0.502 -0.876 3.107
H -0.753 -2.105 -4.643
H -0.402 -0.417 -5.049
H 0.896 -1.641 -5.151

**C=C/C=C(/C#N)C(=O)CN**

C3=C4 Z: C2 and C7 on the same side

18
C=C/C=C(/C#N)C(=O)CN
C -2.361 1.899 1.980
C -1.643 1.234 1.061
C -0.354 0.684 1.414
C 0.495 -0.021 0.626
C 1.730 -0.460 1.211
N 2.731 -0.823 1.668
C 0.252 -0.393 -0.805
O -0.760 -0.068 -1.388
C 1.339 -1.204 -1.492
N 1.058 -1.570 -2.859
H -1.994 2.030 2.990
H -3.326 2.318 1.741
H -2.005 1.099 0.056
H -0.033 0.860 2.436
H 2.268 -0.630 -1.443
H 1.526 -2.100 -0.896
H 0.208 -2.117 -2.898
H 0.867 -0.738 -3.402

**N#CCC=C=CC(F)F**

14
N#CCC=C=CC(F)F
N -0.925 -3.613 1.024
C -0.111 -2.822 0.805
C 0.908 -1.816 0.499
C 0.494 -0.953 -0.668
C 0.380 0.344 -0.579
C 0.245 1.640 -0.475
C -1.056 2.256 -0.082
F -0.897 2.979 1.058
F -1.460 3.129 -1.040
H 1.839 -2.337 0.270
H 1.077 -1.204 1.383
H 0.287 -1.447 -1.609
H 1.066 2.319 -0.665
H -1.847 1.526 0.078

**OCC/C=C\OCS**

C4=C5 Z: C3 and O6 on the same side

18
OCC/C=C\OCS
O 0.345 -1.031 -2.442
C 1.419 -0.138 -2.212
C 1.213 0.695 -0.953
C 1.173 -0.170 0.268
C 0.073 -0.456 0.964
O -1.153 0.024 0.605
C -2.158 -0.131 1.577
S -1.953 0.908 3.046
H 0.165 -1.478 -1.609
H 1.466 0.507 -3.087
H 2.365 -0.684 -2.144
H 0.281 1.251 -1.044
H 2.032 1.413 -0.872
H 2.091 -0.633 0.606
H 0.091 -1.091 1.843
H -2.190 -1.156 1.951
H -3.093 0.105 1.083
H -2.166 2.069 2.418